**Conformers (computed, isolated molecules, atoms numbered as in the SMILES, hydrogens last, ±0.1 kcal/mol)**

**CCO[C@@]12CC[C@H](P(C)C)[C@H]1OCSC2**

{"conformer": "1", "shape": "C1-C2-O3-C4 -168°; C2-O3-C4-C5 82°; C6-C7-P8-C9 66°; O3 on C4 axial; C5 on C4 equatorial; C7 on C11 equatorial", "energy_above_the_lowest_kcal_per_mol": 0.00}
{"conformer": "2", "shape": "C1-C2-O3-C4 -168°; C2-O3-C4-C5 81°; C6-C7-P8-C9 -172°; O3 on C4 axial; C5 on C4 equatorial; C7 on C11 equatorial", "energy_above_the_lowest_kcal_per_mol": 1.63}
{"conformer": "3", "shape": "C1-C2-O3-C4 164°; C2-O3-C4-C5 -166°; C6-C7-P8-C9 166°; O3 on C4 axial; C5 on C4 equatorial; C7 on C11 equatorial", "energy_above_the_lowest_kcal_per_mol": 2.53}
{"conformer": "4", "shape": "C1-C2-O3-C4 -67°; C2-O3-C4-C5 95°; C6-C7-P8-C9 167°; O3 on C4 axial; C5 on C4 equatorial; C7 on C11 equatorial", "energy_above_the_lowest_kcal_per_mol": 2.56}
{"conformer": "5", "shape": "C1-C2-O3-C4 173°; C2-O3-C4-C5 -158°; C6-C7-P8-C9 165°; O3 on C4 axial; C5 on C4 equatorial; C7 on C11 equatorial", "energy_above_the_lowest_kcal_per_mol": 2.58}

**O=C(Oc1ncnc2ccncc12)n1cnnn1**

{"conformer": "1", "shape": "O1-C2-O3-C4 17°; C2-O3-C4-N5 52°; O1-C2-N14-C15 0°", "energy_above_the_lowest_kcal_per_mol": 0.00}
{"conformer": "2", "shape": "O1-C2-O3-C4 121°; C2-O3-C4-N5 -16°; O1-C2-N14-C15 -10°", "energy_above_the_lowest_kcal_per_mol": 0.00}
{"conformer": "3", "shape": "O1-C2-O3-C4 -14°; C2-O3-C4-N5 -64°; O1-C2-N14-C15 175°", "energy_above_the_lowest_kcal_per_mol": 1.49}

**C=CC(=O)CCC(=O)C#CC**

{"conformer": "1", "shape": "C1-C2-C3-O4 178°; C2-C3-C5-C6 -172°; C3-C5-C6-C7 70°; C5-C6-C7-O8 10°", "energy_above_the_lowest_kcal_per_mol": 0.00}
{"conformer": "2", "shape": "C1-C2-C3-O4 180°; C2-C3-C5-C6 -180°; C3-C5-C6-C7 -180°; C5-C6-C7-O8 0°", "energy_above_the_lowest_kcal_per_mol": 0.26}
{"conformer": "3", "shape": "C1-C2-C3-O4 1°; C2-C3-C5-C6 170°; C3-C5-C6-C7 -71°; C5-C6-C7-O8 -9°", "energy_above_the_lowest_kcal_per_mol": 0.29}
{"conformer": "4", "shape": "C1-C2-C3-O4 -2°; C2-C3-C5-C6 -175°; C3-C5-C6-C7 70°; C5-C6-C7-O8 15°", "energy_above_the_lowest_kcal_per_mol": 0.33}
{"conformer": "5", "shape": "C1-C2-C3-O4 0°; C2-C3-C5-C6 -180°; C3-C5-C6-C7 -180°; C5-C6-C7-O8 0°", "energy_above_the_lowest_kcal_per_mol": 0.67}